Computed acidities (isolated molecules, 298.15 K, ±2 kJ/mol)

CCCC(CN)C1CO1

ion formed: atom; deprotonation enthalpy (kJ/mol)
CCCC(C[NH-])C1CO1: N; 1630.7

CCCC(CN)SC

CCCC(C[NH-])SC: N; 1632.7

CN(C)C(CN)CCN

CN(C)C(CN)CC[NH-]: N; 1632.4
CN(C)C(C[NH-])CCN: N; 1640.4

COC(C)CN

COC(C)C[NH-]: N; 1653.0